Computed bonds broken and formed (gas phase, 298.15 K, bond dissociation enthalpies in kJ/mol, ±3 kJ/mol):

COC(COC(F)(F)F)(OC)N(C)C + N -> CN + COC(O)(COC(F)(F)F)N(C)C; broken C-O in COC(COC(F)(F)F)(OC)N(C)C 338, N-H in N 449; formed C-N in CN 352, O-H in COC(O)(COC(F)(F)F)N(C)C 438; ΔH 787 - 790 = -3 kJ/mol